Vibrations (calculated, gas phase, harmonic)

**CCO[C@@H](C)[C@H]1C[C@H]1Cl, C7H13ClO**

Vibrational wavenumbers, cm⁻¹: 54, 77, 103, 138, 179, 216, 242, 255, 304, 360, 382, 422, 511, 586, 670, 794, 829, 837, 871, 944, 966, 995, 1020, 1069, 1093, 1112, 1126, 1134, 1162, 1185, 1196, 1205, 1229, 1305, 1319, 1332, 1356, 1402, 1413, 1433, 1440, 1487, 1492, 1496, 1506, 1509, 1534, 2986, 3001, 3035, 3047, 3050, 3128, 3129, 3136, 3140, 3140, 3151, 3208, 3235
Zero-point energy: 500.5 kJ/mol
Entropy at 298.15 K (vibrations below 60 cm^-1 counted as 60): 423.3 J/(mol K)
Rotational constants (GHz): 2.527, 0.712, 0.630

**CCO[C@@H](C)[C@@H]1CCOc2[nH]cc(C)c21, C12H19NO2**

Vibrational wavenumbers, cm⁻¹: 42, 49, 64, 87, 98, 158, 177, 186, 219, 220, 254, 271, 284, 292, 311, 327, 384, 416, 449, 465, 507, 547, 595, 624, 637, 685, 711, 747, 768, 825, 840, 892, 906, 946, 983, 1002, 1012, 1036, 1064, 1066, 1085, 1097, 1110, 1138, 1155, 1164, 1189, 1193, 1225, 1232, 1264, 1284, 1307, 1324, 1332, 1354, 1374, 1377, 1394, 1402, 1407, 1417, 1418, 1432, 1440, 1480, 1492, 1492, 1499, 1503, 1507, 1509, 1510, 1535, 1556, 1588, 1654, 2984, 2994, 3006, 3025, 3026, 3027, 3046, 3048, 3058, 3085, 3113, 3115, 3123, 3128, 3128, 3130, 3134, 3266, 3699
Zero-point energy: 781.9 kJ/mol
Entropy at 298.15 K (vibrations below 60 cm^-1 counted as 60): 518.5 J/(mol K)
Rotational constants (GHz): 1.022, 0.388, 0.307

**CCO[C@@H](C)[C@@H]1CN[C@@H](O)O[C@H]1N(C)C, C10H22N2O3**

Vibrational wavenumbers, cm⁻¹: 38, 42, 84, 89, 109, 112, 140, 164, 216, 220, 236, 238, 252, 274, 284, 305, 324, 334, 364, 410, 424, 454, 470, 505, 540, 576, 597, 662, 695, 800, 838, 865, 871, 918, 931, 977, 985, 994, 1008, 1071, 1073, 1099, 1102, 1110, 1119, 1133, 1143, 1145, 1170, 1181, 1191, 1201, 1216, 1233, 1277, 1307, 1314, 1329, 1333, 1349, 1369, 1374, 1389, 1398, 1405, 1414, 1419, 1421, 1433, 1435, 1444, 1477, 1487, 1491, 1495, 1500, 1502, 1506, 1507, 1513, 1519, 1520, 1529, 2957, 2962, 2984, 3001, 3004, 3013, 3033, 3041, 3045, 3069, 3083, 3088, 3091, 3116, 3120, 3120, 3124, 3128, 3129, 3131, 3530, 3798
Zero-point energy: 870.6 kJ/mol
Entropy at 298.15 K (vibrations below 60 cm^-1 counted as 60): 539.2 J/(mol K)
Rotational constants (GHz): 0.809, 0.396, 0.323

**CCO[C@@H](C)[C@@H]1CN[C@H](O)O[C@@H]1N(C)C, C10H22N2O3**

Vibrational wavenumbers, cm⁻¹: 31, 48, 78, 87, 100, 123, 157, 170, 208, 235, 238, 249, 256, 258, 295, 309, 345, 361, 378, 383, 410, 443, 490, 500, 546, 568, 632, 650, 766, 811, 826, 874, 886, 929, 932, 957, 974, 995, 1032, 1069, 1084, 1092, 1106, 1113, 1125, 1147, 1156, 1162, 1173, 1179, 1191, 1193, 1210, 1257, 1275, 1299, 1307, 1318, 1339, 1348, 1356, 1375, 1385, 1402, 1405, 1414, 1423, 1426, 1435, 1438, 1443, 1475, 1488, 1492, 1496, 1498, 1503, 1506, 1509, 1511, 1518, 1524, 1535, 2818, 2940, 2946, 2957, 2965, 2985, 3008, 3032, 3047, 3053, 3055, 3093, 3098, 3115, 3127, 3129, 3132, 3140, 3152, 3169, 3532, 3797
Zero-point energy: 870.4 kJ/mol
Entropy at 298.15 K (vibrations below 60 cm^-1 counted as 60): 537.0 J/(mol K)
Rotational constants (GHz): 0.794, 0.415, 0.316

**CCO[C@@H](C)[C@@H]1CN[C@H](O)O[C@H]1N(C)C, C10H22N2O3**

Vibrational wavenumbers, cm⁻¹: 26, 48, 68, 86, 97, 124, 131, 184, 190, 223, 230, 243, 251, 253, 267, 292, 306, 344, 364, 424, 450, 461, 477, 514, 543, 572, 582, 641, 779, 798, 823, 853, 867, 905, 929, 949, 976, 987, 1013, 1048, 1073, 1080, 1098, 1116, 1119, 1137, 1146, 1158, 1168, 1181, 1191, 1196, 1209, 1236, 1273, 1291, 1303, 1313, 1327, 1340, 1360, 1378, 1382, 1395, 1404, 1407, 1424, 1438, 1442, 1444, 1446, 1479, 1490, 1491, 1492, 1494, 1505, 1507, 1508, 1512, 1513, 1528, 1533, 2983, 2998, 3002, 3014, 3020, 3034, 3049, 3050, 3056, 3067, 3069, 3084, 3088, 3122, 3123, 3124, 3128, 3133, 3134, 3135, 3533, 3831
Zero-point energy: 871.0 kJ/mol
Entropy at 298.15 K (vibrations below 60 cm^-1 counted as 60): 542.5 J/(mol K)
Rotational constants (GHz): 0.785, 0.414, 0.340

**CCO[C@@H](C)O[C@@H]1C[C@@]1(F)Sc1ncn[nH]1, C9H14FN3O2S**

Vibrational wavenumbers, cm⁻¹: 30, 52, 74, 90, 108, 125, 136, 150, 192, 224, 240, 249, 266, 279, 291, 326, 363, 395, 435, 462, 496, 538, 551, 641, 656, 707, 720, 789, 826, 853, 859, 876, 904, 924, 936, 975, 978, 1015, 1051, 1070, 1090, 1104, 1117, 1121, 1140, 1154, 1176, 1192, 1195, 1204, 1213, 1286, 1298, 1311, 1311, 1379, 1389, 1393, 1409, 1415, 1428, 1453, 1475, 1495, 1497, 1498, 1507, 1511, 1531, 1558, 3026, 3052, 3059, 3060, 3098, 3134, 3139, 3144, 3148, 3154, 3166, 3256, 3273, 3410
Zero-point energy: 627.0 kJ/mol
Entropy at 298.15 K (vibrations below 60 cm^-1 counted as 60): 528.8 J/(mol K)
Rotational constants (GHz): 0.604, 0.437, 0.352